Enthalpies of isomers (computed, gas phase, 298.15 K):

**C6H11NO3S (±0.009 eV)**

| isomer | relative enthalpy (eV) |
| --- | --- |
| CC(=O)N/C=C(\O)C[S@](C)=O | 0.000 |
| CC(=O)N/C=C(/O)C[S@](C)=O | 0.163 |

**C23H28O (±0.015 eV)**

| isomer | relative enthalpy (eV) |
| --- | --- |
| C[C@H](c1cccc2ccccc12)[C@H]1C[C@H]2CCCC[C@@H]2[C@@H](C=O)C1 | 0.000 |
| C[C@H](c1cccc2ccccc12)[C@H]1C[C@@H]2CCCC[C@H]2[C@H](C=O)C1 | 0.038 |
| C[C@H](c1cccc2ccccc12)[C@@H]1C[C@H]2CCCC[C@H]2[C@H](C=O)C1 | 0.120 |
| C[C@H](c1cccc2ccccc12)[C@H]1C[C@@H]2CCCC[C@H]2[C@@H](C=O)C1 | 0.306 |

**C6H10F3N (±0.009 eV)**

| isomer | relative enthalpy (eV) |
| --- | --- |
| N[C@H]1CC[C@H](C(F)(F)F)C1 | 0.000 |
| N[C@H]1CC[C@@H](C(F)(F)F)C1 | 0.054 |

**C17H28N2OS2 (±0.014 eV)**

| isomer | relative enthalpy (eV) |
| --- | --- |
| C#C[C@]1(SC)CC[C@H](C(C)(C)CNC(C)=O)N[C@H]2CCS[C@@H]21 | 0.000 |
| C#C[C@]1(SC)CC[C@H](C(C)(C)CNC(C)=O)N[C@@H]2CCS[C@H]21 | 0.042 |
| C#C[C@]1(SC)CC[C@@H](C(C)(C)CNC(C)=O)N[C@H]2CCS[C@@H]21 | 0.063 |
| C#C[C@]1(SC)CC[C@@H](C(C)(C)CNC(C)=O)N[C@H]2CCS[C@H]21 | 0.140 |

**C15H28N2O4S (±0.014 eV)**

| isomer | relative enthalpy (eV) |
| --- | --- |
| CC[C@H]1CN[C@H](O[C@H]2CC[C@@H]3CCC[C@@H]3[C@@H]2O)[C@H]1S(N)(=O)=O | 0.000 |
| CC[C@H]1CN[C@@H](O[C@H]2CC[C@@H]3CCC[C@H]3[C@@H]2O)[C@H]1S(N)(=O)=O | 0.005 |
| CC[C@H]1CN[C@@H](O[C@H]2CC[C@H]3CCC[C@H]3[C@@H]2O)[C@H]1S(N)(=O)=O | 0.044 |
| CC[C@H]1CN[C@H](O[C@@H]2CC[C@@H]3CCC[C@H]3[C@H]2O)[C@H]1S(N)(=O)=O | 0.351 |

**C8H11NO4 (±0.02 eV)**

| isomer | relative enthalpy (eV) |
| --- | --- |
| C=C[C@H](N/C=C\C(=O)OC)C(=O)O | 0.000 |
| CC(=O)NCOC(=O)/C=C/[C@H]1CO1 | 0.621 |

**C12H24O2Si (±0.03 eV)**

| isomer | relative enthalpy (eV) |
| --- | --- |
| COC(=O)[C@H]1CC[C@H]([C@@H](C)[Si](C)(C)C)C1 | 0.000 |
| C[C@H](CC1CCC1)OC(=O)C[Si](C)(C)C | 0.384 |
| C[C@H](C[Si](C)(C)C)OC(=O)CC1CCC1 | 0.523 |
| CO[C@]1([Si](C)(C)C)OC[C@H]2CCCC[C@@H]21 | 0.799 |

**CH2BN3O3 (±0.016 eV)**

| isomer | relative enthalpy (eV) |
| --- | --- |
| OB(O)c1nnno1 | 0.000 |
| OB(O)c1nnon1 | 0.476 |